Computed torsional profiles (isolated molecules, the rest relaxed at each angle, atoms numbered as in the SMILES, hydrogens last, ±0.4 kJ/mol):

N#Cc1ccc([C@@H](O)Cl)cc1

C5-C6-C7-O8 angle (degrees)  relative energy (kJ/mol)
0                            0.6
30                           3.6
60                           7.0
90                           6.0
120                          2.1
150                          0.0
180                          0.7
210                          4.0
240                          7.0
270                          6.4
300                          2.2
330                          0.0

CC#CC1=CCC[C@@H]1SC

C7-C8-S9-C10 angle (degrees)  relative energy (kJ/mol)
0                             20.9
30                            17.0
60                            5.8
90                            4.7
120                           10.7
150                           6.4
180                           3.3
210                           6.8
240                           11.6
270                           5.3
300                           0.0
330                           9.4

CC(=O)/N=C/F

C1-C2-N4-C5 angle (degrees)  relative energy (kJ/mol)
0                            24.0
30                           20.3
60                           11.7
90                           4.9
120                          0.7
150                          1.1
180                          5.0
210                          1.1
240                          0.7
270                          4.9
300                          11.7
330                          20.3

O=C1C=CC[C@@H](C(F)F)C1

C5-C6-C7-F8 angle (degrees)  relative energy (kJ/mol)
0                            21.6
30                           14.3
60                           2.2
90                           8.0
120                          18.8
150                          12.0
180                          1.5
210                          7.9
240                          17.8
270                          9.9
300                          0.0
330                          8.3